Distorted molecules, calculated positions (Å) and forces (eV/Å, ±0.009). Atoms in the order of the SMILES, hydrogens last

**O=C(O)/C=C\C=C/c1ccco1**

Energy above the relaxed shape: 0.259 eV

atom x y z Fx Fy Fz
O1 2.382 -2.435 1.772 -1.255 -1.136 -1.145
C2 1.653 -3.092 1.007 2.139 1.716 1.655
O3 1.807 -4.411 0.882 -1.210 -0.280 -1.013
C4 0.636 -2.556 0.126 -1.202 1.162 -0.794
C5 0.253 -1.229 -0.007 0.413 -2.271 0.230
C6 0.830 -0.153 0.732 0.653 -1.783 0.131
C7 0.458 1.097 0.606 -0.091 3.340 0.831
C8 -0.553 1.738 -0.190 0.390 0.834 0.379
C9 -0.892 3.077 -0.270 -0.153 -0.917 -0.267
C10 -1.940 3.161 -1.240 0.224 0.245 0.330
C11 -2.139 1.889 -1.649 -0.720 0.360 -0.644
O12 -1.316 1.018 -1.034 -0.386 -0.246 -0.411
H13 2.530 -4.696 1.416 0.867 -0.071 0.793
H14 0.144 -3.306 -0.485 -0.020 0.174 0.074
H15 -0.559 -1.009 -0.690 0.230 -0.117 0.039
H16 1.631 -0.392 1.414 -0.037 -0.042 0.001
H17 0.976 1.841 1.253 -0.375 -0.575 -0.573
H18 -0.455 3.865 0.294 0.234 0.325 0.246
H19 -2.482 4.039 -1.581 0.228 -0.327 0.134
H20 -2.841 1.523 -2.373 0.071 -0.393 0.008

**CCNOC(C)=O**

Energy above the relaxed shape: 0.379 eV

atom x y z Fx Fy Fz
C1 -0.272 -0.074 -2.680 1.157 -0.710 -2.639
C2 -0.620 -0.313 -1.272 1.074 -0.149 0.966
N3 -0.259 0.900 -0.547 0.157 0.196 0.603
O4 -0.448 0.664 0.879 -2.096 0.541 -1.071
C5 0.558 0.179 1.521 4.768 -0.946 0.203
C6 0.296 -0.104 2.963 -3.225 0.333 -0.646
O7 1.690 0.004 1.027 -2.108 0.282 0.437
H8 -0.525 -0.974 -3.334 0.090 1.222 0.875
H9 -0.746 0.821 -3.081 -0.183 -0.149 -0.020
H10 0.832 0.072 -2.845 -0.931 -0.143 0.420
H11 -0.083 -1.206 -0.918 -0.214 0.223 0.190
H12 -1.660 -0.419 -1.136 -1.219 -0.424 0.090
H13 0.744 1.021 -0.609 0.369 -0.044 -0.046
H14 -0.368 -1.000 2.999 0.590 0.523 0.148
H15 1.157 -0.236 3.539 1.288 -0.199 0.511
H16 -0.331 0.730 3.348 0.484 -0.556 -0.019